A distorted molecule, calculated forces (eV/Å, ±0.009) and positions (Å). Atoms in the order of the SMILES, hydrogens last

Nc1ccc([C@H]2C=C[C@@H](Cl)C=C2)cc1

Energy above the relaxed shape: 7.34 eV

atom Fx Fy Fz x y z
N1 5.41 11.13 6.08 -1.14 -0.03 -4.46
C2 -1.52 -1.29 2.95 -0.87 -0.24 -3.07
C3 0.46 0.52 -3.07 -0.13 0.62 -2.22
C4 -0.16 2.32 2.73 0.13 0.40 -0.89
C5 0.98 2.58 -14.59 -0.58 -0.54 -0.06
C6 1.51 -1.34 10.18 -0.18 -0.64 1.17
C7 1.83 -4.68 -5.45 1.18 -0.80 1.68
C8 3.61 2.45 1.11 1.93 -0.11 2.45
C9 3.97 1.83 4.03 1.37 1.13 2.98
Cl10 0.87 0.70 -0.73 2.26 2.53 2.26
C11 0.83 -9.91 -5.75 0.00 1.45 2.73
C12 -5.73 5.88 3.42 -0.65 0.47 1.94
C13 1.96 2.32 5.45 -1.28 -1.42 -0.98
C14 4.17 7.87 -3.81 -1.51 -1.39 -2.25
H15 -2.25 -9.62 -5.13 -1.35 -0.81 -4.75
H16 -2.60 -2.07 0.26 -0.28 0.54 -4.84
H17 -0.52 -0.83 0.43 0.40 1.48 -2.70
H18 -1.03 -1.99 -0.74 0.76 1.26 -0.40
H19 -1.14 -1.20 0.94 -0.62 -1.52 1.57
H20 -0.47 0.35 0.71 1.73 -1.58 1.09
H21 -2.65 -0.15 0.63 3.11 -0.20 2.40
H22 -1.74 -1.00 -2.52 1.79 1.36 4.12
H23 -3.69 5.94 3.84 -0.29 2.15 3.27
H24 3.33 -0.49 -0.02 -1.88 0.68 1.86
H25 -2.28 -4.47 2.12 -1.59 -2.14 -0.40
H26 -3.17 -4.85 -3.09 -1.92 -2.08 -2.77